Computed vibrations (gas phase, harmonic):

COC[C@H]1C[C@@H]1/C=C/C(F)F, C8H12F2O:

Frequencies (harmonic, cm-1): 40, 52, 68, 82, 123, 146, 178, 230, 258, 300, 334, 370, 427, 500, 517, 599, 620, 790, 840, 871, 910, 926, 976, 988, 1059, 1068, 1076, 1084, 1106, 1119, 1137, 1165, 1177, 1190, 1211, 1230, 1241, 1268, 1280, 1325, 1343, 1370, 1416, 1428, 1454, 1483, 1500, 1509, 1513, 1529, 1730, 2972, 2998, 3005, 3054, 3098, 3125, 3143, 3149, 3161, 3183, 3188, 3248
Zero-point energy: 499.3 kJ/mol
Entropy at 298.15 K (vibrations below 60 cm^-1 counted as 60): 459.8 J/(mol K)
Rotational constants (GHz): 2.703, 0.341, 0.329

COC[C@H]1C[C@@H]1/C=C\C(F)F, C8H12F2O:

Frequencies (harmonic, cm-1): 31, 53, 68, 93, 111, 152, 191, 235, 268, 307, 361, 416, 425, 478, 539, 589, 692, 755, 810, 836, 914, 951, 986, 1001, 1028, 1055, 1070, 1076, 1118, 1121, 1134, 1151, 1167, 1182, 1205, 1228, 1238, 1251, 1280, 1342, 1379, 1400, 1410, 1451, 1475, 1483, 1501, 1512, 1516, 1525, 1715, 2971, 2997, 3014, 3054, 3136, 3143, 3143, 3149, 3153, 3168, 3187, 3234
Zero-point energy: 500.2 kJ/mol
Entropy at 298.15 K (vibrations below 60 cm^-1 counted as 60): 454.5 J/(mol K)
Rotational constants (GHz): 1.230, 0.776, 0.548